Bond strengths of C=C(C)CCCC=O, computed (gas phase, 298.15 K, from a machine-learned potential, ±0.5 kcal/mol)

bond,radicals formed,bond dissociation enthalpy (kcal/mol)
C-H,[CH]=C(C)CCCC=O + [H],111.8
C-H,C=C(C)C[CH]CC=O + [H],98.9
C-C,C=[C]CCCC=O + [CH3],98.8
C-C,C=[C]C + [CH2]CCC=O,98.4
C-H,C=C(C)CC[CH]C=O + [H],90.0
C-H,C=C(C)CCC[C]=O + [H],89.0
C-H,[CH2]C(=C)CCCC=O + [H],88.3
C-H,C=C(C)[CH]CCC=O + [H],87.0
C-C,[CH2]CCC(=C)C + [CH]=O,83.8
C-C,[CH2]CC(=C)C + [CH2]C=O,83.0
C-C,[CH2]C(=C)C + [CH2]CC=O,76.1